Reaction enthalpies from bond strengths, computed (isolated molecules, 298.15 K, bond dissociation enthalpies in kJ/mol, ±2 kJ/mol)

CC(=O)Nc1ccc(C(C)=O)cc1 + Br (hydrogen bromide) → CC(=O)Br + CC(=O)Nc1ccccc1 (acetamidobenzene); broken C-C in CC(=O)Nc1ccc(C(C)=O)cc1 416, Br-H in Br (hydrogen bromide) 365; formed C-Br in CC(=O)Br 290, C-H in CC(=O)Nc1ccccc1 (acetamidobenzene) 475; ΔH 781 - 765 = 16 kJ/mol